**Reaction energies (calculated, gas phase, 298.15 K, ±1.5 to 4 kJ/mol)**

| reaction | heat of reaction (kJ/mol) |
| --- | --- |
| CC#CC1CCC=CC1CC(=O)O ⇌ CC#CC1CCC=CC1C + O=C=O (carbon dioxide) | -27.0 |
| CC#CC1CCC=CC1CC(=O)O + ClCl (chlorine) ⇌ O=C(O)CC1C=CCCC1C#CCCl + Cl (hydrogen chloride) | -102.6 |
| CC(C)(O)CCN + ClCl (chlorine) ⇌ CC(C)(O)CC(N)Cl + Cl (hydrogen chloride) | -148.4 |
| CC(C)(O)CCN + C (methane) ⇌ CC (ethane) + CC(O)CCN | 25.5 |
| ClC1CC1 (chlorocyclopropane) ⇌ C1=CC1 + Cl (hydrogen chloride) | 162.2 |
| ClC1CC1 (chlorocyclopropane) + ClCl (chlorine) ⇌ ClC1CC1Cl + Cl (hydrogen chloride) | -113.7 |
| CN(CS)C(=O)CCc1ccccc1 + O[N+](=O)[O-] (nitric acid) ⇌ CN(CS)C(=O)CCc1cccc([N+](=O)[O-])c1 + O (water) | -124.4 |
| CN(CS)C(=O)CCc1ccccc1 + C (methane) ⇌ CCC(=O)N(C)CS + Cc1ccccc1 (toluene) | 14.0 |